Computed tautomers (gas phase, 298.15 K, machine-learned potential, ±3 kJ/mol)

tautomer A,tautomer B,ΔH (A to B) (kJ/mol),ΔG (A to B) (kJ/mol)
C#CC=NC(=O)Cc1ccc(C#N)cc1,C#CC=NC(O)=Cc1ccc(C#N)cc1,38.0,39.3